Conformers, calculated (isolated molecules, atoms numbered as in the SMILES, hydrogens last, ±0.4 kJ/mol):

NC(=O)[C@H]1C=C1CC(=O)O

conformer: shape | energy above the lowest (kJ/mol)
1: H11-N1-C2-O3 176°; N1-C2-C4-C5 137°; C5-C6-C7-C8 56°; C6-C7-C8-O9 -144°; C7-C8-O10-H17 -2°; hydrogen bond O10-H···O3 1.74 Å | 0.0
2: H11-N1-C2-O3 162°; N1-C2-C4-C5 -35°; C5-C6-C7-C8 93°; C6-C7-C8-O9 -8°; C7-C8-O10-H17 179°; hydrogen bond N1-H···O9 2.09 Å | 6.2
3: H11-N1-C2-O3 -2°; N1-C2-C4-C5 146°; C5-C6-C7-C8 -136°; C6-C7-C8-O9 2°; C7-C8-O10-H17 -180° | 10.1

NC1=C[C@H]1B(O)O

1: H8-N1-C2-C3 -24°; C3-C4-B5-O6 -160°; C4-B5-O6-H12 179°; C4-B5-O7-H13 -4° | 0.0
2: H8-N1-C2-C3 26°; C3-C4-B5-O6 -158°; C4-B5-O6-H12 179°; C4-B5-O7-H13 -1° | 0.1
3: H8-N1-C2-C3 -23°; C3-C4-B5-O6 -159°; C4-B5-O6-H12 1°; C4-B5-O7-H13 -4° | 6.7
4: H8-N1-C2-C3 -25°; C3-C4-B5-O6 -143°; C4-B5-O6-H12 1°; C4-B5-O7-H13 -179° | 7.5

NC1=C[C@H]1OC(F)(F)F

1: H10-N1-C2-C3 -24°; C3-C4-O5-C6 146°; C4-O5-C6-F7 60° | 0.0
2: H10-N1-C2-C3 19°; C3-C4-O5-C6 154°; C4-O5-C6-F7 63° | 3.5
3: H10-N1-C2-C3 -163°; C3-C4-O5-C6 -84°; C4-O5-C6-F7 -58° | 4.5